# Vibrations, calculated (isolated molecules, harmonic)

## C#CCOC(=O)OCc1ccc([N+](=O)[O-])cc1, C11H9NO5

Frequencies (harmonic, cm-1): 14, 23, 44, 56, 59, 90, 109, 174, 204, 236, 255, 295, 306, 341, 392, 401, 417, 456, 528, 543, 629, 640, 648, 652, 694, 697, 711, 769, 804, 822, 852, 871, 887, 908, 950, 987, 998, 1005, 1019, 1037, 1052, 1124, 1133, 1146, 1198, 1243, 1287, 1305, 1318, 1339, 1351, 1387, 1402, 1424, 1451, 1486, 1500, 1536, 1587, 1653, 1657, 1804, 2186, 3092, 3093, 3150, 3155, 3190, 3208, 3237, 3237, 3463
Zero-point energy: 118.5 kcal/mol
Entropy at 298.15 K (vibrations below 60 cm^-1 counted as 60): 529.5 J/(mol K)
Rotational constants (GHz): 0.807, 0.239, 0.208

## C=C(C)C(=O)CCC(=O)C(=C)C, C10H14O2

Frequencies (harmonic, cm-1): 26, 37, 44, 62, 104, 175, 176, 197, 222, 267, 315, 332, 339, 349, 402, 463, 508, 558, 566, 600, 609, 696, 704, 775, 777, 932, 940, 948, 948, 963, 986, 1002, 1013, 1057, 1071, 1073, 1097, 1119, 1205, 1254, 1323, 1336, 1400, 1411, 1419, 1425, 1447, 1449, 1455, 1461, 1480, 1480, 1498, 1498, 1685, 1685, 1730, 1736, 3048, 3050, 3050, 3057, 3108, 3119, 3119, 3120, 3139, 3139, 3156, 3156, 3246, 3246
Zero-point energy: 136.6 kcal/mol
Entropy at 298.15 K (vibrations below 60 cm^-1 counted as 60): 478.6 J/(mol K)
Rotational constants (GHz): 2.078, 0.447, 0.433

## C#CCc1ccc(C(C)=O)o1, C9H8O2

Frequencies (harmonic, cm-1): 37, 71, 95, 116, 144, 160, 254, 306, 316, 361, 420, 542, 556, 625, 638, 650, 665, 666, 723, 823, 893, 934, 958, 958, 990, 1002, 1033, 1045, 1127, 1218, 1232, 1241, 1314, 1344, 1397, 1415, 1472, 1476, 1481, 1573, 1642, 1742, 2188, 3042, 3052, 3077, 3124, 3170, 3269, 3280, 3464
Zero-point energy: 90.5 kcal/mol
Entropy at 298.15 K (vibrations below 60 cm^-1 counted as 60): 429.8 J/(mol K)
Rotational constants (GHz): 3.634, 0.549, 0.480

## C1C[C@H]2OC[C@@H]12, C5H8O

Frequencies (harmonic, cm-1): 93, 336, 385, 666, 732, 789, 819, 889, 928, 956, 963, 996, 1025, 1064, 1089, 1152, 1177, 1194, 1212, 1249, 1268, 1282, 1311, 1328, 1361, 1467, 1494, 1528, 3031, 3066, 3071, 3083, 3098, 3120, 3135, 3142
Zero-point energy: 76.5 kcal/mol
Entropy at 298.15 K (vibrations below 60 cm^-1 counted as 60): 305.4 J/(mol K)
Rotational constants (GHz): 6.609, 4.178, 3.234

## c1nnc2c(n1)COCNCC2, C7H10N4O

Frequencies (harmonic, cm-1): 71, 99, 155, 252, 278, 312, 316, 380, 420, 436, 478, 532, 581, 635, 638, 717, 754, 797, 850, 891, 962, 965, 973, 1014, 1032, 1057, 1074, 1126, 1158, 1170, 1194, 1208, 1256, 1266, 1291, 1311, 1340, 1347, 1371, 1396, 1402, 1442, 1457, 1472, 1482, 1491, 1508, 1522, 1565, 1586, 2981, 2997, 3027, 3046, 3082, 3088, 3099, 3140, 3203, 3586
Zero-point energy: 113.3 kcal/mol
Entropy at 298.15 K (vibrations below 60 cm^-1 counted as 60): 398.2 J/(mol K)
Rotational constants (GHz): 1.832, 0.824, 0.646

## C=C/C=C/C=C/c1ccncc1, C11H11N

Frequencies (harmonic, cm-1): 27, 63, 71, 109, 181, 205, 260, 266, 334, 346, 384, 498, 526, 534, 630, 655, 677, 747, 810, 859, 863, 877, 900, 922, 950, 964, 978, 998, 1003, 1008, 1036, 1090, 1108, 1158, 1186, 1230, 1243, 1258, 1268, 1312, 1325, 1330, 1342, 1370, 1444, 1459, 1530, 1596, 1629, 1644, 1674, 1680, 3143, 3146, 3148, 3150, 3160, 3161, 3171, 3174, 3191, 3203, 3246
Zero-point energy: 117.9 kcal/mol
Entropy at 298.15 K (vibrations below 60 cm^-1 counted as 60): 439.4 J/(mol K)
Rotational constants (GHz): 4.536, 0.286, 0.269